# Heats of reaction (computed, isolated molecules, 298.15 K, from a machine-learned potential, ±4 kJ/mol)

reaction	type	ΔH (kJ/mol)	Gibbs energy of reaction (kJ/mol)
CC(C)(C)c1ccc([N+](=O)[O-])s1 + O[N+](=O)[O-] → CC(C)(C)c1cc([N+](=O)[O-])c([N+](=O)[O-])s1 + O	nitration of the aromatic ring with nitric acid	-77	-71
COC(=O)c1ccc(CN)cn1 + O[N+](=O)[O-] → COC(=O)c1cc([N+](=O)[O-])c(CN)cn1 + O	nitration of the aromatic ring with nitric acid	-108	-100